# Calculated geometry (gas phase, Å, at the energy minimum)

41
C11H21BN4O4
H 2.9864 -1.6971 0.3887
H 2.6467 0.8569 3.0921
H -1.3857 3.3583 -4.7368
H -2.5761 -1.0578 2.3547
H 2.9138 0.0690 0.2306
C 0.4558 -1.0036 1.1718
C 0.4913 -2.4153 0.6522
H 2.1268 -2.7756 2.5648
H 1.1464 -1.8194 3.6846
C -2.2615 2.6559 -3.0358
O 0.4188 -0.3444 -2.7185
C 1.7032 0.6538 2.5850
O -0.3755 2.3455 -1.0822
C -1.0508 -0.0794 -0.5982
C -1.8748 -1.1254 1.5272
H 0.2189 2.0576 -0.3779
H -1.9395 -2.0261 -1.3814
N -0.5199 -1.3964 -2.6098
O -0.5879 -0.9103 2.1013
N 0.2628 -0.0481 0.0936
H -3.1162 -0.2543 -0.0045
H -3.1607 2.5801 -3.6402
H 2.8878 -1.5433 3.5710
H -0.3926 3.3668 -3.4241
C 1.7827 -0.7203 1.9242
C 1.9916 -1.7859 3.0002
H 3.8864 -0.6635 1.4951
B -1.1663 1.2897 -1.4212
O -2.1497 1.4155 -2.3401
N 0.5240 -3.4992 0.2483
N -1.1285 2.8643 -3.8970
H 0.9015 0.6885 3.3190
C -2.1501 -0.0787 0.4701
H 0.7210 -0.4226 -3.6262
C -1.2024 -1.2488 -1.5422
H 1.5330 1.4377 1.8500
H 0.9878 -0.1730 -0.6038
H -2.1860 0.8995 0.9533
H -2.3896 3.4442 -2.2914
C 2.9527 -0.7569 0.9412
H -1.9255 -2.1378 1.1123
SMILES: CC(C)(C)[C@]1(C#N)N[C@](/C=N\O)(B(O)OCN)CCO1

41
C11H21BN4O4
H 1.7556 -0.3382 -2.1130
H 1.2827 3.9058 2.7621
H -0.0447 1.3249 -2.6512
O -0.5066 2.3368 1.4907
H -0.9137 3.2777 3.2823
C -0.6432 0.5377 -3.1084
H -0.4131 0.5169 -4.1732
H 2.2009 -0.8764 0.2696
C -0.6990 -0.8093 -0.9954
O -0.3154 -2.0347 -0.4375
H -1.4606 4.0903 1.7974
C -0.6423 3.5541 2.2667
H -0.9172 -2.8920 -2.7732
C -0.7563 -0.9760 1.7263
H 1.4298 -2.0778 -2.2158
H 1.4471 -1.0915 -3.6817
H -0.8077 -1.9484 -4.2629
N 0.5166 4.3742 2.3007
H -0.5394 1.1319 -0.3391
H 1.4364 0.6575 3.3364
H -0.1314 -3.0106 1.3003
B 0.2553 1.3290 1.9741
N -0.0149 0.2682 -0.2842
O 0.8994 1.4443 3.1633
N -3.3299 -0.4953 -0.7618
C -0.7997 -2.2559 0.8935
C -0.3206 -0.8246 -2.4973
C 1.1747 -1.1024 -2.6261
H 3.6946 -1.6879 3.1041
H 0.8052 4.6557 1.3757
H -1.8121 -2.6621 0.8474
N 2.1722 -0.9337 2.3270
H -2.1827 -1.7250 -3.1835
H -1.7233 -0.4727 1.7168
C -2.1889 -0.6521 -0.8766
C 0.2996 -0.0239 1.1188
H -1.6999 0.7875 -3.0010
C -1.1102 -1.9166 -3.2164
C 1.6646 -0.6650 1.1902
H -0.5075 -1.2135 2.7599
O 3.4455 -1.5069 2.1951
SMILES: CC(C)(C)[C@]1(C#N)N[C@@](/C=N/O)(B(O)OCN)CCO1